Molecules in contact, calculated (isolated molecules, best geometry found, against the relaxed molecules far apart, ±0.4 kJ/mol)

pair                                             interaction energy (kJ/mol)
COCCSC with trimethylamine, CN(C)C               -18.8
OC1=NOCC1 with hydrogen fluoride, F              -54.5
C#CCC(=O)F with hydrogen bromide, Br             -14.3
CC(Br)Br with methyl formate, COC=O              -20.0
C#CCSSC with ethanol, CCO                        -18.1
methylamine, CN with tetrahydrofuran, C1CCOC1    -19.7
C[C@@H](O)[C@@H]1CO1 with chloroform, ClC(Cl)Cl  -23.3
C#C[C@@H]1CS1 with bromomethane, CBr             -15.8